## Computed proton affinities (gas phase, 298.15 K, machine-learned potential, ±0.6 kcal/mol)

### CC(C)c1cccc2ccc(C=O)cc12

| ion formed | atom | proton affinity (kcal/mol) |
| --- | --- | --- |
| CC(C)c1cccc2ccc(C=[OH+])cc12 | O | 207.8 |

### CC(C)c1cccc2ccc(CO)cc12

| ion formed | atom | proton affinity (kcal/mol) |
| --- | --- | --- |
| CC(C)c1cccc2ccc(C[OH2+])cc12 | O | 195.2 |

### CC(C)c1cccc2ccc(N)cc12

| ion formed | atom | proton affinity (kcal/mol) |
| --- | --- | --- |
| CC(C)c1cccc2ccc([NH3+])cc12 | N | 213.9 |

### CC(C)c1cccc2ccc(O)cc12

| ion formed | atom | proton affinity (kcal/mol) |
| --- | --- | --- |
| CC(C)c1cccc2ccc([OH2+])cc12 | O | 181.9 |

### CC(C)c1cccc2ccc(S)cc12

| ion formed | atom | proton affinity (kcal/mol) |
| --- | --- | --- |
| CC(C)c1cccc2ccc([SH2+])cc12 | S | 192.7 |

### CCc1ccc2cccc(C(=O)O)c2c1

| ion formed | atom | proton affinity (kcal/mol) |
| --- | --- | --- |
| CCc1ccc2cccc(C(O)=[OH+])c2c1 | O | 203.8 |

### CCc1ccc2cccc(C(=O)OC)c2c1

| ion formed | atom | proton affinity (kcal/mol) |
| --- | --- | --- |
| CCc1ccc2cccc(C(=[OH+])OC)c2c1 | O | 206.5 |

### CCc1ccc2cccc(C(C)=O)c2c1

| ion formed | atom | proton affinity (kcal/mol) |
| --- | --- | --- |
| CCc1ccc2cccc(C(C)=[OH+])c2c1 | O | 211.8 |